**Bonds broken and formed, computed (gas phase, 298.15 K, bond dissociation enthalpies in kJ/mol, from a machine-learned potential, ±2 kJ/mol)**

O=Cc1ccc(S)cc1C1CC1 + hydrogen ([H][H]) -> cyclopropane (C1CC1) + O=Cc1ccc(S)cc1; broken C-C in O=Cc1ccc(S)cc1C1CC1 467, H-H in hydrogen ([H][H]) 435; formed C-H in cyclopropane (C1CC1) 455, C-H in O=Cc1ccc(S)cc1 474; ΔH 902 - 929 = -27 kJ/mol